**Computed bonds broken and formed (isolated molecules, 298.15 K, bond dissociation enthalpies in kcal/mol, ±0.7 kcal/mol)**

C#CCNS(=O)(=O)c1cccc(C(=O)OC)c1 + chloromethane (CCl) → CNS(=O)(=O)c1cccc(C(=O)OC)c1 + chloromethylacetylene (C#CCCl): ΔH 1.9 kcal/mol
  broken: N-C in C#CCNS(=O)(=O)c1cccc(C(=O)OC)c1 76.6, C-Cl in chloromethane (CCl) 83.6
  formed: N-C in CNS(=O)(=O)c1cccc(C(=O)OC)c1 88.7, C-Cl in chloromethylacetylene (C#CCCl) 69.6

C#CCNS(=O)(=O)c1cccc(C(C)C)c1 + hydrogen sulfide (S) → CC(C)S + C#CCNS(=O)(=O)c1ccccc1: ΔH 6.2 kcal/mol
  broken: C-C in C#CCNS(=O)(=O)c1cccc(C(C)C)c1 102.1, S-H in hydrogen sulfide (S) 90.9
  formed: C-S in CC(C)S 73.7, C-H in C#CCNS(=O)(=O)c1ccccc1 113.1